# Computed enthalpies of isomers of C6H4F2O2 (isolated molecules, 298.15 K, ±1.9 kJ/mol)

isomer: ΔH relative to the lowest isomer listed (kJ/mol)
O=c1ccoc(C(F)F)c1: 0
O=Cc1ccc(C(F)F)o1: 7
C#CC(=O)CC(=O)C(F)F: 145
C#CCC(=O)C(=O)C(F)F: 161